**Bond lengths and angles, computed (gas phase, atoms numbered as in the SMILES, hydrogens last)**

**C[Si](C)(C)CSCC1CC1**

| bond | length (Å) |
| --- | --- |
| C1-Si2 | 1.865 |
| Si2-C3 | 1.865 |
| Si2-C4 | 1.868 |
| Si2-C5 | 1.884 |
| C5-S6 | 1.801 |
| S6-C7 | 1.810 |
| C7-C8 | 1.501 |
| C8-C9 | 1.502 |
| C9-C10 | 1.503 |
| C10-C8 | 1.504 |
| C1-H11 | 1.091 |
| C1-H12 | 1.091 |
| C1-H13 | 1.090 |
| C3-H14 | 1.091 |
| C3-H15 | 1.091 |
| C3-H16 | 1.090 |
| C4-H17 | 1.091 |
| C4-H18 | 1.091 |
| C4-H19 | 1.091 |
| C5-H20 | 1.092 |
| C5-H21 | 1.094 |
| C7-H22 | 1.091 |
| C7-H23 | 1.093 |
| C8-H24 | 1.081 |
| C9-H25 | 1.079 |
| C9-H26 | 1.080 |
| C10-H27 | 1.079 |
| C10-H28 | 1.080 |

| angle | value (degrees) |
| --- | --- |
| C1-Si2-C3 | 110.4 |
| C1-Si2-C4 | 110.2 |
| C1-Si2-C5 | 109.3 |
| C3-Si2-C4 | 110.1 |
| C3-Si2-C5 | 109.6 |
| C4-Si2-C5 | 107.2 |
| Si2-C5-S6 | 111.2 |
| C5-S6-C7 | 101.6 |
| S6-C7-C8 | 114.5 |
| C7-C8-C9 | 119.8 |
| C7-C8-C10 | 118.7 |
| C9-C8-C10 | 60.0 |
| C8-C9-C10 | 60.1 |
| C9-C10-C8 | 59.9 |

**C=CCC[C@H](CO)S(C)(=O)=O**

| bond | length (Å) |
| --- | --- |
| C1=C2 | 1.332 |
| C2-C3 | 1.496 |
| C3-C4 | 1.530 |
| C4-C5 | 1.525 |
| C5-C6 | 1.537 |
| C6-O7 | 1.408 |
| C5-S8 | 1.790 |
| S8-C9 | 1.766 |
| S8=O10 | 1.442 |
| S8=O11 | 1.434 |
| C1-H12 | 1.082 |
| C1-H13 | 1.080 |
| C2-H14 | 1.085 |
| C3-H15 | 1.091 |
| C3-H16 | 1.093 |
| C4-H17 | 1.091 |
| C4-H18 | 1.091 |
| C5-H19 | 1.093 |
| C6-H20 | 1.088 |
| C6-H21 | 1.093 |
| O7-H22 | 0.964 |
| C9-H23 | 1.087 |
| C9-H24 | 1.085 |
| C9-H25 | 1.088 |

| angle | value (degrees) |
| --- | --- |
| C1-C2-C3 | 124.4 |
| C2-C3-C4 | 111.1 |
| C3-C4-C5 | 112.2 |
| C4-C5-C6 | 113.5 |
| C4-C5-S8 | 112.4 |
| C6-C5-S8 | 106.0 |
| C5-C6-O7 | 112.8 |
| C5-S8-C9 | 106.2 |
| C5-S8-O10 | 107.3 |
| C5-S8-O11 | 108.0 |
| C9-S8-O10 | 107.8 |
| C9-S8-O11 | 107.6 |
| O10-S8-O11 | 119.2 |

**C=C/C=C(/C(=O)CC(=O)O)c1ccco1**

| bond | length (Å) |
| --- | --- |
| C1=C2 | 1.341 |
| C2-C3 | 1.445 |
| C3=C4 | 1.353 |
| C4-C5 | 1.491 |
| C5=O6 | 1.223 |
| C5-C7 | 1.511 |
| C7-C8 | 1.525 |
| C8=O9 | 1.200 |
| C8-O10 | 1.332 |
| C4-C11 | 1.459 |
| C11:C12 | 1.361 |
| C12:C13 | 1.430 |
| C13:C14 | 1.355 |
| C14:O15 | 1.359 |
| O15:C11 | 1.368 |
| C1-H16 | 1.082 |
| C1-H17 | 1.080 |
| C2-H18 | 1.082 |
| C3-H19 | 1.084 |
| C7-H20 | 1.088 |
| C7-H21 | 1.094 |
| O10-H22 | 0.978 |
| C12-H23 | 1.076 |
| C13-H24 | 1.075 |
| C14-H25 | 1.074 |

| angle | value (degrees) |
| --- | --- |
| C1-C2-C3 | 121.6 |
| C2-C3-C4 | 126.3 |
| C3-C4-C5 | 117.2 |
| C3-C4-C11 | 123.3 |
| C5-C4-C11 | 119.3 |
| C4-C5-O6 | 120.6 |
| C4-C5-C7 | 117.9 |
| O6-C5-C7 | 121.5 |
| C5-C7-C8 | 118.1 |
| C7-C8-O9 | 120.4 |
| C7-C8-O10 | 117.3 |
| O9-C8-O10 | 122.3 |
| C4-C11-C12 | 133.5 |
| C4-C11-O15 | 116.7 |